A relaxed molecule: calculated positions (Å); atoms in the order of the SMILES, hydrogens last

CN(C)CN=[N+]=[N-]:

Double bonds: N5=N6, N6=N7

Angles: C1–N2–C3 112°, C1–N2–C4 113°, C3–N2–C4 113°, N2–C4–N5 111°, C4–N5–N6 113°, N5–N6–N7 176°

atom,x (Å),y (Å),z (Å)
C1,0.275,0.387,-1.608
N2,0.624,0.538,-0.205
C3,1.596,-0.457,0.216
C4,-0.512,0.588,0.641
N5,-1.281,-0.707,0.606
N6,-2.272,-0.696,1.332
N7,-3.204,-0.765,1.980
H8,-0.425,1.171,-1.894
H9,1.175,0.493,-2.211
H10,-0.181,-0.586,-1.823
H11,1.221,-1.481,0.102
H12,2.499,-0.348,-0.382
H13,1.853,-0.295,1.261
H14,-0.194,0.770,1.669
H15,-1.176,1.390,0.315